Tautomers (calculated, gas phase, 298.15 K, ±0.4 kcal/mol):

tautomer A      tautomer B      ΔH (A to B) (kcal/mol)  ΔG (A to B) (kcal/mol)
C=C(S)c1ccncc1  CC(=S)c1ccncc1  -3.0                    -2.7
C#CCC=C(O)OCS   C#CCCC(=O)OCS   -27.3                   -27.1